Geometry (computed, gas phase, Å, at the energy minimum):

38
C12H15F3N4O4
O 3.71 0.81 -3.65
H 1.23 2.57 -0.36
C -1.68 -2.34 1.58
O -2.05 2.31 2.37
O -2.35 -1.07 1.53
O -2.17 -0.00 4.24
H 0.08 -3.27 0.80
N 0.66 -0.22 -2.15
C 2.50 1.83 -1.92
H -0.44 0.57 3.52
F 5.04 0.14 -5.19
H 1.31 -1.11 0.39
H -3.90 0.22 0.92
H -1.20 1.58 -0.30
C 1.41 1.80 -1.10
C -2.44 1.27 1.86
C -0.70 0.61 -0.36
C 0.50 0.73 -1.25
F 2.94 -0.20 -5.49
H 0.31 0.95 1.50
N -3.60 1.14 1.19
N -1.11 -0.17 3.31
H -1.40 -2.55 2.61
H -0.75 -2.24 -0.36
N 1.74 -0.20 -2.96
H -1.39 -0.10 -0.80
C 3.91 -0.17 -4.58
C -0.31 0.16 1.06
C -1.56 0.01 1.95
H -2.41 -3.06 1.24
F 4.03 -1.37 -4.05
C 0.46 -1.17 1.07
C -0.45 -2.33 0.69
C 2.60 0.77 -2.84
H -2.42 0.93 4.19
H -4.23 1.92 1.18
H 3.25 2.60 -1.89
H 0.86 -1.33 2.07

Structure: NC(=O)[C@@]1(NO)OCCC[C@H]1Cc1ccc(OC(F)(F)F)nn1